# Acidities of Oc1ccc2ccc(S)cc2n1 (calculated, isolated molecules, 298.15 K, from a machine-learned potential, ±0.02 eV)

ion formed: atom; deprotonation enthalpy (eV)
Oc1ccc2ccc([S-])cc2n1: S; 14.453
[O-]c1ccc2ccc(S)cc2n1: O; 14.733